## Reaction energies (calculated, gas phase, 298.15 K, from a machine-learned potential, ±0.6 kcal/mol)

reaction: ΔH (kcal/mol)
- CC(=O)NCC(=O)S + C = CC(=O)S + CNC(C)=O: 3.6
- CC(=O)NCC(=O)S + ClCl = O=C(S)CNC(=O)CCl + Cl: -26.3
- CSC1CCC(O)CC1 = CSC1CC=CCC1 + O: 10.4
- CSC1CCC(O)CC1 = CSC1CCC(=O)CC1 + [H][H]: 15.3
- C=Cn1cccn1 + Br = BrCCn1cccn1: -15.1
- C=Cn1cccn1 + Br = CC(Br)n1cccn1: -16.2
- NC(=O)c1ccc(Cl)o1 + ClCl = NC(=O)c1oc(Cl)cc1Cl + Cl: -23.8
- NC(=O)c1ccc(Cl)o1 + O[N+](=O)[O-] = NC(=O)c1cc([N+](=O)[O-])c(Cl)o1 + O: -22.9
- CSc1cccc(OCS)c1 + O[N+](=O)[O-] = CSc1cccc(OCS)c1[N+](=O)[O-] + O: -22.8
- CSc1cccc(OCS)c1 + ClCl = CSc1ccc(Cl)c(OCS)c1 + Cl: -26.1
- CC(=O)Nc1cc(CC#N)[nH]n1 + C = CC#N + CC(=O)Nc1cc(C)[nH]n1: -0.8
- CC(=O)Nc1cc(CC#N)[nH]n1 + ClCl = CC(=O)Nc1cc(C(Cl)C#N)[nH]n1 + Cl: -21.6
- N#CC(N)(F)Cc1ccncc1 + ClCl = N#CC(N)(F)Cc1ccnc(Cl)c1 + Cl: -30.4
- N#CC(N)(F)Cc1ccncc1 + O[N+](=O)[O-] = N#CC(N)(F)Cc1ccnc([N+](=O)[O-])c1 + O: -27.7
- N#Cc1cc(S)[nH]n1 + O = NC(=O)c1cc(S)[nH]n1: -22.7
- N#Cc1cc(S)[nH]n1 + C = C#N + Cc1cc(S)[nH]n1: 5.1
- O=C(O)c1ccc2cc(C3CC3)oc2c1 = c1ccc2oc(C3CC3)cc2c1 + O=C=O: -3.2
- O=C(O)c1ccc2cc(C3CC3)oc2c1 + ClCl = O=C(O)c1ccc2cc(C3CC3Cl)oc2c1 + Cl: -28.4
- CC(=O)OCOC=O + C = CC + O=COCOC=O: 10.6
- CC(=O)OCOC=O + O = CC(=O)O + O=COCO: -1.7
- C#CC=CCCO + Br = C#CCC(Br)CCO: -15.0
- C#CC=CCCO + ClCl = C#CC=CCC(O)Cl + Cl: -34.6